# Bond lengths and angles of C#CCC(=O)/C([SiH3])=C\C=C, calculated (gas phase, atoms numbered as in the SMILES, hydrogens last)

bond,length (Å)
C1#C2,1.205
C2-C3,1.459
C3-C4,1.529
C4=O5,1.212
C4-C6,1.491
C6-Si7,1.867
C6=C8,1.354
C8-C9,1.453
C9=C10,1.340

angle,value (degrees)
C1-C2-C3,178.1
C2-C3-C4,111.5
C3-C4-O5,119.9
C3-C4-C6,116.6
O5-C4-C6,123.5
C4-C6-Si7,120.6
C4-C6-C8,120.7
Si7-C6-C8,118.7
C6-C8-C9,127.4
C8-C9-C10,121.0